Isomers, calculated (gas phase, 298.15 K):

C8H6N2O2 (±0.9 kJ/mol)

isomer: enthalpy above the lowest of these (kJ/mol)
O/N=C/c1cc2cocc2cn1: 0.0
O/N=C\c1cc2cocc2cn1: 4.0

C11H11NO4 (±1.1 kJ/mol)

Cc1ccc(C(=O)/C=C/[C@H](O)[N+](=O)[O-])cc1: 0.0
Cc1ccc(C(=O)/C=C\[C@H](O)[N+](=O)[O-])cc1: 3.0

C12H12O4 (±3 kJ/mol)

COC(=O)COC(=O)/C=C/c1ccccc1: 0.0
COc1ccc([C@H](O)/C=C/C(=O)C=O)cc1: 155.8
O=C(/C=C/[C@H](O)[C@H]1CO1)Oc1ccccc1: 158.5
O=C(/C=C/Oc1ccccc1)OC[C@H]1CO1: 180.9

C4H7ClOS (±0.7 kJ/mol)

C[S@](=O)C/C=C\Cl: 0.0
C[S@](=O)C/C=C/Cl: 6.6

C6H9NO4 (±2 kJ/mol)

CO[C@H]1C[C@H](C(N)=O)OC1=O: 0.0
COC(=O)C/N=C/CC(=O)O: 19.5
CC(=O)OC[C@H](N=O)[C@H]1CO1: 349.2
O=C(/C=C/CCO)C[N+](=O)[O-]: 369.9

C14H14N6O2 (±4 kJ/mol)

O=C(Nc1cc(COc2ccccc2)[nH]n1)Nc1ncc[nH]1: 0.0
O=C(NCCOc1cnnc2nc[nH]c12)Nc1ccccc1: 58.5
NC(=O)[C@H]1c2c(N)cccc2C[C@@H]1/C=N/c1nnncc1O: 117.1
CC[C@H](C)n1nc2ccc(/N=C/C(=O)c3nnco3)cc2n1: 249.1

C8H9ClN2O3S (±3 kJ/mol)

CS(=O)(=O)NC(=O)Nc1ccc(Cl)cc1: 0.0
NC(=O)c1cccc(S(=O)(=O)NCCl)c1: 28.6
NC(=O)CNS(=O)(=O)c1cccc(Cl)c1: 35.1

C14H19NO (±1.1 kJ/mol)

COc1ccc([C@H]2C=CCC[C@@H]2CN)cc1: 0.0
COc1ccc([C@H]2C=CCC[C@H]2CN)cc1: 2.3